Calculated positions (Å) and forces (eV/Å, ±0.009), one bond to hydrogen stretched or pressed. Atoms in the order of the SMILES, hydrogens last

| molecule | bond | relaxed length (Å) | length (Å) | force on H, away from its neighbour (eV/Å) | energy above the relaxed shape (eV) |
| --- | --- | --- | --- | --- | --- |
| C[S@@](=O)[C@](O)(C#N)CS | C1–H12 | 1.087 | 1.414 | -4.625 | 1.017 |

C[S@@](=O)[C@](O)(C#N)CS:

C1: at (1.796, -0.578, 0.828); force (3.623, -1.211, -0.553)
S2: at (1.198, -0.271, -0.835); force (0.298, -0.105, -0.008)
O3: at (1.213, -1.603, -1.506); force (-0.054, 0.038, -0.018)
C4: at (-0.648, -0.168, -0.418); force (-0.023, -0.038, 0.002)
O5: at (-1.051, -1.472, -0.206); force (-0.028, 0.012, 0.018)
C6: at (-1.258, 0.416, -1.633); force (0.016, -0.001, 0.007)
N7: at (-1.731, 0.916, -2.563); force (0.004, -0.005, 0.007)
C8: at (-0.988, 0.685, 0.791); force (0.013, -0.007, 0.021)
S9: at (-0.269, 2.343, 0.738); force (-0.005, -0.005, -0.010)
H10: at (1.794, 0.345, 1.403); force (0.255, -0.038, -0.008)
H11: at (1.189, -1.355, 1.287); force (0.244, -0.138, -0.008)
H12: at (3.123, -1.036, 0.655); force (-4.342, 1.494, 0.555)
H13: at (-0.484, -2.019, -0.791); force (0.014, -0.006, -0.013)
H14: at (-0.592, 0.200, 1.681); force (-0.005, 0.008, -0.009)
H15: at (-2.070, 0.735, 0.892); force (-0.015, 0.004, 0.007)
H16: at (-0.915, 2.751, -0.362); force (0.005, 0.000, 0.009)